# Bond dissociation enthalpies of OC(CS)c1cnsn1, computed (gas phase, 298.15 K, ±2 kJ/mol)

| bond | radicals formed | bond dissociation enthalpy (kJ/mol) |
| --- | --- | --- |
| C-H | OC(CS)c1[c]nsn1 + hydrogen atom ([H]) | 477 |
| O-H | [O]C(CS)c1cnsn1 + hydrogen atom ([H]) | 458 |
| C-C | O[CH]CS + [c]1cnsn1 | 423 |
| C-H | OC([CH]S)c1cnsn1 + hydrogen atom ([H]) | 401 |
| S-H | OC(C[S])c1cnsn1 + hydrogen atom ([H]) | 368 |
| C-O | hydroxyl radical ([OH]) + SC[CH]c1cnsn1 | 364 |
| C-H | O[C](CS)c1cnsn1 + hydrogen atom ([H]) | 342 |
| C-S | [CH2]C(O)c1cnsn1 + sulfanyl radical ([SH]) | 328 |
| C-C | O[CH]c1cnsn1 + [CH2]S | 285 |